Conformers (calculated, isolated molecules, atoms numbered as in the SMILES, hydrogens last, ±0.004 eV):

CCOc1nnccc1S[C@@H]1CNC[C@H](OP(C)C)C1:

conformer: shape, energy above the lowest (eV)
1: C1-C2-O3-C4 80°; C2-O3-C4-N5 1°; C8-C9-S10-C11 3°; C9-S10-C11-C12 -163°; C14-C15-O16-P17 164°; S10 on C11 equatorial; O16 on C15 equatorial, 0.000
2: C1-C2-O3-C4 79°; C2-O3-C4-N5 4°; C8-C9-S10-C11 133°; C9-S10-C11-C12 -55°; C14-C15-O16-P17 160°; S10 on C11 equatorial; O16 on C15 equatorial, 0.022
3: C1-C2-O3-C4 -178°; C2-O3-C4-N5 -2°; C8-C9-S10-C11 -132°; C9-S10-C11-C12 -118°; C14-C15-O16-P17 162°; S10 on C11 equatorial; O16 on C15 equatorial, 0.038
4: C1-C2-O3-C4 -178°; C2-O3-C4-N5 -2°; C8-C9-S10-C11 95°; C9-S10-C11-C12 64°; C14-C15-O16-P17 76°; S10 on C11 equatorial; O16 on C15 equatorial, 0.082
5: C1-C2-O3-C4 79°; C2-O3-C4-N5 3°; C8-C9-S10-C11 136°; C9-S10-C11-C12 -52°; C14-C15-O16-P17 125°; S10 on C11 equatorial; O16 on C15 equatorial, 0.083

CCOc1nncn1C(=O)O:

1: C1-C2-O3-C4 180°; C2-O3-C4-N5 0°; C7-N8-C9-O10 0°; N8-C9-O11-H18 0°, 0.000
2: C1-C2-O3-C4 -79°; C2-O3-C4-N5 -3°; C7-N8-C9-O10 0°; N8-C9-O11-H18 0°, 0.005
3: C1-C2-O3-C4 180°; C2-O3-C4-N5 0°; C7-N8-C9-O10 0°; N8-C9-O11-H18 -180°, 0.044
4: C1-C2-O3-C4 -180°; C2-O3-C4-N5 0°; C7-N8-C9-O10 180°; N8-C9-O11-H18 180°, 0.054
5: C1-C2-O3-C4 -80°; C2-O3-C4-N5 -2°; C7-N8-C9-O10 -1°; N8-C9-O11-H18 180°, 0.055

CCOc1nncnc1C(=O)C[C@@H]1CCCNC1:

1: C1-C2-O3-C4 -179°; C2-O3-C4-N5 0°; N8-C9-C10-O11 -139°; C9-C10-C12-C13 82°; C10-C12-C13-C14 66°; C12 on C13 axial, 0.000
2: C1-C2-O3-C4 180°; C2-O3-C4-N5 -2°; N8-C9-C10-O11 134°; C9-C10-C12-C13 -64°; C10-C12-C13-C14 -57°; C12 on C13 equatorial, 0.040
3: C1-C2-O3-C4 80°; C2-O3-C4-N5 3°; N8-C9-C10-O11 131°; C9-C10-C12-C13 -60°; C10-C12-C13-C14 -58°; C12 on C13 equatorial, 0.059
4: C1-C2-O3-C4 -180°; C2-O3-C4-N5 0°; N8-C9-C10-O11 169°; C9-C10-C12-C13 -173°; C10-C12-C13-C14 -166°; C12 on C13 equatorial, 0.065
5: C1-C2-O3-C4 -80°; C2-O3-C4-N5 -1°; N8-C9-C10-O11 159°; C9-C10-C12-C13 -170°; C10-C12-C13-C14 -166°; C12 on C13 equatorial, 0.085

CCOc1nncnc1C(=O)Cn1nnnc1Br:

1: C1-C2-O3-C4 179°; C2-O3-C4-N5 0°; N8-C9-C10-O11 172°; C9-C10-C12-N13 -177°; C10-C12-N13-N14 98°, 0.000
2: C1-C2-O3-C4 -179°; C2-O3-C4-N5 0°; N8-C9-C10-O11 -173°; C9-C10-C12-N13 -177°; C10-C12-N13-N14 101°, 0.002
3: C1-C2-O3-C4 -179°; C2-O3-C4-N5 0°; N8-C9-C10-O11 -147°; C9-C10-C12-N13 44°; C10-C12-N13-N14 50°, 0.021
4: C1-C2-O3-C4 80°; C2-O3-C4-N5 1°; N8-C9-C10-O11 178°; C9-C10-C12-N13 178°; C10-C12-N13-N14 -100°, 0.024

CCOc1nncnc1NN:

1: C1-C2-O3-C4 180°; C2-O3-C4-N5 0°; N8-C9-N10-N11 8°; C9-N10-N11-H19 40°, 0.000
2: C1-C2-O3-C4 80°; C2-O3-C4-N5 1°; N8-C9-N10-N11 9°; C9-N10-N11-H19 37°, 0.015
3: C1-C2-O3-C4 -80°; C2-O3-C4-N5 -2°; N8-C9-N10-N11 10°; C9-N10-N11-H19 34°, 0.017

CCOc1nncs1:

1: C1-C2-O3-C4 -180°; C2-O3-C4-N5 0°, 0.000
2: C1-C2-O3-C4 80°; C2-O3-C4-N5 2°, 0.015
3: C1-C2-O3-C4 -180°; C2-O3-C4-N5 180°, 0.157
4: C1-C2-O3-C4 78°; C2-O3-C4-N5 -166°, 0.193